Reaction enthalpies from bond strengths (calculated, isolated molecules, 298.15 K, bond dissociation enthalpies in kcal/mol, ±0.5 kcal/mol):

O=CCC(=O)NCCl + hydrogen chloride (Cl) -> O=CCCl + O=CNCCl; broken C-C in O=CCC(=O)NCCl 82.2, Cl-H in hydrogen chloride (Cl) 103.0; formed C-Cl in O=CCCl 74.6, C-H in O=CNCCl 94.2; ΔH 185.2 - 168.8 = 16.4 kcal/mol